## Spiral of single atoms of C, H, N and O, C8H7N7O7, computed

Start (Å):
C (-0.40, 0.64, -0.04); N (-1.10, -0.15, 0.04); O (-0.97, -1.25, 0.11); H (0.14, -1.64, -0.00); C (1.32, -1.55, 0.10); N (2.03, -0.67, 0.11); O (2.33, 0.49, -0.02); H (1.95, 1.67, 0.03); C (1.25, 2.56, -0.07); N (0.02, 2.76, 0.07); O (-1.12, 2.81, -0.03); H (-2.26, 2.23, 0.05); C (-2.96, 1.28, -0.01); N (-3.39, 0.25, -0.04); O (-3.42, -0.91, 0.02); H (-3.11, -2.13, -0.03); C (-2.36, -2.95, -0.02); N (-1.24, -3.57, -0.05); O (-0.22, -4.01, -0.04); H (1.12, -4.05, -0.03); C (2.17, -3.58, 0.09); N (3.16, -3.01, 0.08); O (3.89, -1.93, -0.01); H (4.46, -0.94, 0.03); C (4.54, 0.25, 0.04); N (4.50, 1.48, -0.04); O (4.16, 2.59, -0.01); H (3.38, 3.47, -0.04); C (2.60, 4.41, -0.03)

Relaxed: C2HNO and 6 CHNO
Energy released: 2221 kJ/mol, ±2%

Relaxed positions (Å):
C -0.85 1.17 -2.05
N -0.65 0.04 -1.81
O -0.47 -1.24 -1.56
H 0.15 -1.23 -0.78
C 1.21 -0.58 0.55
N 1.79 0.20 1.18
O 2.47 1.03 1.95
H 2.30 1.91 1.54
C 1.05 3.24 0.12
N -0.30 3.22 0.43
O -0.58 2.46 1.34
H -2.82 2.20 -0.49
C -3.28 1.35 -0.05
N -3.66 0.33 0.34
O -4.08 -0.73 0.76
H -2.98 -2.31 0.60
C -2.28 -3.12 0.49
N -1.47 -3.93 0.36
O -0.64 -4.81 0.23
H 1.18 -4.30 0.08
C 2.17 -3.87 0.02
N 3.19 -3.33 -0.01
O 4.28 -2.78 -0.05
H 4.57 -0.93 -0.39
C 4.74 0.13 -0.51
N 4.90 1.27 -0.59
O 5.07 2.47 -0.68
H 3.24 3.35 -0.54
C 2.20 3.34 -0.24


## Tree of single atoms of C, H, N and O, C3H3N3O3

Start (Å):
C (0.01, -0.08, -0.12); N (0.07, 1.21, 0.02); O (-0.05, 2.52, -0.08); H (-0.03, 3.90, 0.03); C (0.03, 5.09, -0.05); N (-0.01, 6.37, -0.05); O (-2.70, 2.85, -0.02); H (-1.41, 2.28, -0.18); C (1.35, 2.21, 0.03); N (2.84, 2.72, -0.08); O (-1.86, 5.04, -0.05); H (1.80, 5.01, 0.02)

Relaxed: CH3NO2 and C2N2O
Energy released: 396 kcal/mol, ±2%

Heated to 2200 K, 1.5 ps at each temperature: C2N2O, CH2NO and HO


## Wheel of single atoms of O and P, P22O5

Start (Å):
P 5.08 0.01 0.06
P 4.60 1.73 -0.02
P 3.74 3.17 -0.06
P 2.42 4.42 -0.09
P 0.75 4.89 -0.06
P -0.88 4.78 -0.00
P -2.55 4.35 -0.10
P -3.75 3.02 -0.06
P -4.60 1.75 0.01
P -5.13 -0.06 0.00
P -4.56 -1.77 -0.01
P -3.77 -3.13 -0.08
P -2.53 -4.30 -0.05
P -0.95 -4.73 -0.04
P 0.95 -4.72 0.05
P 2.46 -4.22 -0.08
P 3.71 -3.14 -0.01
P 4.43 -1.72 -0.03
O -3.23 0.08 0.03
O -1.69 -0.03 -0.01
O 0.05 0.06 0.07
O 1.76 0.01 0.01
O 3.22 -0.12 -0.06
P 0.00 -3.39 -0.02
P -0.04 -1.69 0.08
P -0.01 1.72 0.02
P -0.07 3.38 0.03

Relaxed: P11O2, P9O, P2 and O2
Energy released: 97.4 eV, ±2%

Relaxed positions (Å):
P (4.53, -0.67, 0.07); P (3.40, 0.47, -0.95); P (4.54, 3.56, 1.39); P (3.45, 4.71, 0.34); P (2.44, 6.03, -0.87); P (-0.77, 6.03, 0.95); P (-2.54, 5.07, 0.41); P (-2.36, 3.93, -1.35); P (-0.34, 3.89, -1.98); P (-3.14, -3.10, 0.10); P (-1.94, -3.16, -1.82); P (-1.05, -5.19, -1.95); P (-2.01, -6.32, -0.33); P (-2.42, -4.92, 1.17); P (0.68, -5.24, -0.58); P (2.10, -3.49, -0.84); P (1.84, -2.89, 1.20); P (0.59, -0.87, 0.96); O (-3.28, 0.93, 0.99); O (-2.88, 0.51, -0.07); O (-0.52, 2.42, 1.00); O (-0.81, -1.44, 1.53); O (-0.01, -1.25, -0.54); P (-0.10, -4.07, 1.08); P (-1.08, -2.40, 0.04); P (0.56, 2.69, 0.01); P (0.54, 5.06, -0.40)

Heated to 2200 K, 1.5 ps at each temperature: P12O2, P7, P2, O2 and PO